Reaction enthalpies from bond strengths, computed (isolated molecules, 298.15 K, bond dissociation enthalpies in kJ/mol, from a machine-learned potential, ±3 kJ/mol)

CC(C)(C)c1ccc(Cc2ccccc2)s1 + chloromethane, CCl → ethylbenzene, CCc1ccccc1 + CC(C)(C)c1ccc(Cl)s1: ΔH 15.4 kJ/mol
  broken: C-C in CC(C)(C)c1ccc(Cc2ccccc2)s1 399.4, C-Cl in chloromethane, CCl 349.7
  formed: C-C in ethylbenzene, CCc1ccccc1 324.2, C-Cl in CC(C)(C)c1ccc(Cl)s1 409.5

NCc1cccc(-c2ccc(N)cc2)c1 + hydrogen chloride, Cl → NCc1cccc(Cl)c1 + aniline, Nc1ccccc1: ΔH 47.4 kJ/mol
  broken: C-C in NCc1cccc(-c2ccc(N)cc2)c1 497.8, Cl-H in hydrogen chloride, Cl 431.1
  formed: C-Cl in NCc1cccc(Cl)c1 406.0, C-H in aniline, Nc1ccccc1 475.5

CC(=O)NCC(=O)OO[N+](=O)[O-] + water, O → CC(=O)NO + peroxyacetyl nitrate, CC(=O)OO[N+](=O)[O-]: ΔH 166.2 kJ/mol
  broken: N-C in CC(=O)NCC(=O)OO[N+](=O)[O-] 378.5, O-H in water, O 496.4
  formed: N-O in CC(=O)NO 294.1, C-H in peroxyacetyl nitrate, CC(=O)OO[N+](=O)[O-] 414.6